Geometry and vibrations (computed, isolated molecules, Å, at the energy minimum)

**C[C@H](n1ccc2c1CCCC2)[C@]12CCCS[C@H]1[C@@H](OC(F)(F)F)C2, C18H24F3NOS**

48
C18H24F3NOS
N 0.642 1.370 0.826
H 0.164 1.649 -2.052
H 1.578 -2.155 2.556
H -0.048 0.246 3.486
H -0.414 -0.872 2.180
C -0.773 1.432 0.495
H -2.746 -0.618 -2.619
H 3.260 -1.476 4.317
F -0.708 -2.181 -5.138
C 0.073 -0.539 -2.177
H -3.155 1.237 -0.950
H 1.151 -0.552 -2.323
H -1.313 1.067 -2.836
H 3.842 1.877 0.375
C 2.659 -0.749 3.770
H -2.770 -2.880 -2.043
H 4.279 0.428 2.948
H 3.907 -1.019 2.034
C -2.792 -2.215 -1.183
H -2.285 2.933 0.145
C 0.404 -0.358 2.691
C 3.455 -0.192 2.590
H 0.507 -0.832 -0.085
C 2.863 1.545 0.678
C 0.009 -1.400 -4.349
H 1.481 2.737 -0.592
O -0.539 -1.417 -3.131
C -1.204 2.870 0.243
C -2.678 0.295 -0.673
H -0.895 3.504 1.072
H 0.857 -1.893 4.136
H -3.005 0.054 0.344
S -1.208 -2.364 -0.296
C -3.152 -0.796 -1.625
F 0.036 -0.172 -4.887
H -0.761 3.264 -0.671
C -0.371 -0.850 -0.731
C 1.353 -1.391 3.305
F 1.270 -1.843 -4.357
H 2.427 0.064 4.464
C 2.553 0.599 1.693
C 1.671 1.996 0.163
C 1.182 0.508 1.757
H -4.238 -0.742 -1.721
H -1.294 1.070 1.384
H -3.534 -2.589 -0.479
C -0.575 0.853 -2.065
C -1.161 0.494 -0.667

Frequencies (harmonic, cm-1): 20, 32, 34, 44, 60, 74, 91, 127, 134, 143, 168, 170, 199, 221, 226, 247, 274, 292, 296, 315, 328, 362, 366, 418, 425, 439, 460, 476, 484, 504, 513, 566, 597, 624, 632, 644, 651, 672, 686, 702, 714, 717, 748, 752, 822, 835, 837, 846, 858, 871, 874, 910, 930, 933, 951, 955, 980, 982, 998, 1011, 1032, 1060, 1068, 1077, 1088, 1097, 1103, 1106, 1142, 1148, 1161, 1170, 1174, 1181, 1189, 1205, 1220, 1231, 1238, 1254, 1260, 1271, 1283, 1293, 1297, 1298, 1303, 1317, 1330, 1332, 1341, 1353, 1368, 1373, 1380, 1382, 1399, 1408, 1412, 1416, 1452, 1468, 1480, 1486, 1487, 1490, 1494, 1503, 1504, 1507, 1510, 1511, 1521, 1622, 3001, 3014, 3018, 3023, 3029, 3051, 3052, 3053, 3061, 3063, 3066, 3076, 3080, 3083, 3084, 3086, 3105, 3106, 3121, 3128, 3139, 3145, 3239, 3269
Zero-point energy: 251.8 kcal/mol
Entropy at 298.15 K (vibrations below 60 cm^-1 counted as 60): 643.1 J/(mol K)
Rotational constants (GHz): 0.343, 0.148, 0.142

**C[C@H](n1ccc2c1CCCC2)[C@]12CCCS[C@@H]1[C@H](OC(F)(F)F)C2, C18H24F3NOS**

48
C18H24F3NOS
H 4.521 2.064 -1.889
F -0.727 3.438 -2.282
C 1.243 -0.180 -1.169
C 0.468 -2.159 1.039
H -0.507 -3.898 1.934
H 2.670 -0.153 1.402
H 0.198 -1.401 -2.702
C -2.857 -2.109 2.707
H -0.646 0.801 -3.481
C -0.039 -0.710 -1.895
H -4.137 -0.939 1.430
C -1.148 -0.693 1.511
H -2.690 -2.221 3.782
H 3.952 0.431 -0.234
H -2.574 0.401 3.673
H -3.699 1.253 2.625
H 4.677 -0.386 -1.590
C -3.014 0.406 2.672
H 1.511 0.914 2.185
H 0.152 1.056 0.193
H -1.246 1.409 1.936
C 1.184 0.964 -2.201
H -0.825 -1.123 -1.269
C -0.308 0.709 -2.452
H -3.345 -3.026 2.371
C 2.600 -0.863 -1.331
N 0.085 -0.846 0.919
H 1.407 -2.507 0.649
C 0.846 0.223 0.280
S 2.172 2.422 -1.884
F -2.381 2.428 -3.199
H 2.486 1.528 0.844
H 3.728 1.169 -3.180
C -0.524 -2.848 1.697
H 1.624 0.542 -3.112
H -2.339 0.877 0.674
H -4.637 -0.951 3.115
O -1.243 1.382 -1.596
C -3.767 -0.905 2.459
C -1.702 2.554 -2.053
C 3.679 1.413 -2.117
C 3.776 0.140 -1.265
H 2.781 -1.646 -0.595
H 2.607 -1.350 -2.311
C -1.903 0.590 1.634
C 1.961 0.656 1.226
F -2.519 3.057 -1.143
C -1.553 -1.916 1.997

Frequencies (harmonic, cm-1): 20, 27, 36, 56, 62, 85, 112, 121, 141, 155, 169, 188, 207, 233, 257, 276, 279, 303, 322, 350, 367, 380, 400, 413, 432, 439, 443, 466, 476, 492, 502, 557, 594, 627, 635, 649, 659, 663, 681, 690, 697, 724, 736, 758, 812, 830, 842, 845, 856, 872, 874, 896, 929, 930, 934, 968, 980, 990, 1014, 1031, 1035, 1048, 1064, 1073, 1081, 1088, 1099, 1106, 1129, 1146, 1161, 1168, 1180, 1194, 1196, 1201, 1213, 1220, 1231, 1246, 1266, 1272, 1275, 1284, 1294, 1306, 1321, 1326, 1335, 1344, 1355, 1364, 1366, 1371, 1381, 1387, 1396, 1407, 1408, 1424, 1451, 1471, 1473, 1485, 1486, 1488, 1494, 1496, 1504, 1508, 1509, 1520, 1524, 1617, 2992, 3012, 3021, 3023, 3025, 3030, 3033, 3043, 3044, 3062, 3063, 3078, 3081, 3086, 3087, 3106, 3108, 3114, 3122, 3139, 3148, 3148, 3238, 3282
Zero-point energy: 252.1 kcal/mol
Entropy at 298.15 K (vibrations below 60 cm^-1 counted as 60): 633.2 J/(mol K)
Rotational constants (GHz): 0.297, 0.194, 0.136

**CC[C@H](Cl)C(=O)OC, C5H9ClO2**

17
C5H9ClO2
O 0.690 0.534 1.317
H 1.594 -1.289 -0.504
C 1.435 -0.937 -1.522
C -0.392 0.636 -0.837
O -1.460 -0.092 1.131
H -0.731 -1.057 2.818
H 0.829 0.862 -2.556
H 1.659 1.156 -1.031
H -1.145 -0.014 -1.275
C -0.298 0.361 0.652
H 2.380 -1.022 -2.054
C 0.945 0.505 -1.533
Cl -1.031 2.304 -0.997
C -1.471 -0.309 2.548
H -2.471 -0.655 2.780
H 0.718 -1.600 -2.008
H -1.251 0.618 3.069

Frequencies (harmonic, cm-1): 40, 107, 127, 157, 189, 194, 232, 258, 346, 376, 466, 638, 723, 804, 831, 902, 939, 1030, 1063, 1117, 1160, 1186, 1210, 1232, 1262, 1301, 1369, 1406, 1419, 1480, 1490, 1497, 1507, 1508, 1517, 1804, 3042, 3068, 3069, 3106, 3115, 3128, 3133, 3151, 3185
Zero-point energy: 87.0 kcal/mol
Entropy at 298.15 K (vibrations below 60 cm^-1 counted as 60): 402.2 J/(mol K)
Rotational constants (GHz): 1.953, 1.354, 0.928

**COC/C(C)=C/N(C)C, C7H15NO**

24
C7H15NO
H 1.677 2.799 1.999
H -0.374 -2.584 1.311
C 2.054 0.853 0.284
H -1.742 -0.249 -2.767
H 2.942 1.148 0.841
H -2.504 -0.172 -0.530
C -0.637 -0.679 0.388
H -0.128 -0.749 -2.223
C -0.322 0.616 0.524
H 2.132 -0.204 0.047
N 0.873 1.101 1.099
H -1.028 1.371 0.181
C 0.236 -1.794 0.872
H -2.512 -1.700 0.375
H 0.943 -1.435 1.618
O -1.717 -1.850 -1.452
C 0.777 2.503 1.463
H -0.078 2.655 2.118
H -1.043 -1.777 -3.349
C -1.919 -1.066 -0.284
C -1.123 -1.111 -2.495
H 0.794 -2.250 0.052
H 0.668 3.156 0.584
H 2.030 1.419 -0.657

Frequencies (harmonic, cm-1): 46, 67, 90, 137, 174, 196, 208, 225, 258, 263, 338, 355, 383, 445, 469, 515, 650, 843, 872, 895, 945, 998, 1042, 1061, 1074, 1119, 1126, 1140, 1182, 1186, 1214, 1224, 1287, 1310, 1339, 1386, 1394, 1426, 1444, 1472, 1475, 1489, 1492, 1496, 1497, 1499, 1506, 1509, 1518, 1521, 1721, 2954, 2962, 2992, 2996, 3027, 3052, 3079, 3084, 3085, 3088, 3095, 3125, 3134, 3137, 3147
Zero-point energy: 135.1 kcal/mol
Entropy at 298.15 K (vibrations below 60 cm^-1 counted as 60): 437.4 J/(mol K)
Rotational constants (GHz): 2.796, 0.834, 0.814

**COC/C(C)=C\N(C)C, C7H15NO**

24
C7H15NO
C 0.518 -0.439 0.753
N -1.404 0.545 -0.377
H 2.414 0.875 -0.507
H -3.071 -0.553 0.372
H -1.310 2.629 -0.339
H -0.758 0.993 1.610
H 3.704 0.066 -1.425
H -1.874 -1.490 -0.541
H 1.053 0.096 2.762
H 1.317 -1.607 2.365
H 0.310 -0.961 -1.308
H 0.709 -2.328 -0.244
C 0.899 -1.271 -0.440
H -2.726 1.963 0.502
H 2.099 0.303 -2.157
H 2.417 -0.396 1.740
C -2.059 1.840 -0.364
C 2.636 0.084 -1.228
O 2.284 -1.188 -0.732
H -2.649 1.956 -1.271
C -2.382 -0.530 -0.484
C -0.530 0.392 0.729
C 1.370 -0.588 1.976
H -2.966 -0.393 -1.393

Frequencies (harmonic, cm-1): 36, 70, 116, 146, 163, 179, 192, 229, 243, 274, 338, 361, 394, 420, 446, 536, 636, 828, 869, 901, 950, 988, 1041, 1071, 1079, 1114, 1123, 1142, 1182, 1187, 1216, 1226, 1278, 1326, 1332, 1366, 1409, 1421, 1443, 1470, 1476, 1481, 1492, 1495, 1498, 1503, 1504, 1507, 1517, 1521, 1724, 2952, 2961, 2998, 3020, 3030, 3055, 3074, 3076, 3080, 3084, 3093, 3123, 3131, 3134, 3138
Zero-point energy: 135.0 kcal/mol
Entropy at 298.15 K (vibrations below 60 cm^-1 counted as 60): 436.6 J/(mol K)
Rotational constants (GHz): 2.401, 0.928, 0.855

**O=S(=O)(Nc1cccnc1)c1cc2c(s1)SCSC2, C11H10N2O2S4**

29
C11H10N2O2S4
C -0.240 2.376 -0.876
C -0.561 1.142 1.224
H 0.402 -4.286 -1.273
H -2.471 -1.419 -0.642
S -1.503 2.235 0.290
C 2.143 1.534 -1.325
H -2.928 -0.693 1.573
N -2.036 -0.991 1.947
O -0.144 -0.207 3.340
H 2.896 2.210 -0.915
S 1.949 1.871 -3.087
H 1.388 0.243 1.113
C -1.672 -2.026 -0.229
H 1.075 3.916 -3.896
C 0.664 0.909 0.667
C 0.865 1.621 -0.547
C -0.296 -2.680 1.620
C -0.077 -3.611 -0.575
C -1.329 -1.898 1.115
H 1.775 4.122 -2.278
S -0.520 3.405 -2.255
S -1.236 0.306 2.587
N -1.074 -2.872 -1.065
C 1.164 3.475 -2.906
H 2.542 0.522 -1.263
O -2.257 1.119 3.157
H -0.016 -2.601 2.660
H 1.154 -4.175 1.091
C 0.346 -3.546 0.748

Frequencies (harmonic, cm-1): 15, 18, 33, 53, 85, 107, 122, 141, 203, 226, 256, 257, 272, 303, 315, 330, 360, 391, 405, 416, 491, 504, 531, 559, 567, 585, 612, 622, 650, 675, 691, 721, 724, 757, 790, 813, 821, 856, 870, 903, 912, 929, 971, 990, 1005, 1041, 1049, 1062, 1078, 1135, 1149, 1184, 1202, 1212, 1217, 1222, 1254, 1275, 1283, 1336, 1388, 1390, 1434, 1437, 1449, 1468, 1482, 1518, 1573, 1628, 1637, 3040, 3065, 3102, 3140, 3149, 3181, 3205, 3213, 3225, 3557
Zero-point energy: 127.0 kcal/mol
Entropy at 298.15 K (vibrations below 60 cm^-1 counted as 60): 560.9 J/(mol K)
Rotational constants (GHz): 0.407, 0.202, 0.158